# Computed reaction thermochemistry (gas phase, 298.15 K, ±3 kJ/mol)

reaction,type,reaction enthalpy (kJ/mol),ΔG (kJ/mol)
COC(=O)N1CC1c1ccc(OC)cc1 + O[N+](=O)[O-] -> COC(=O)N1CC1c1ccc(OC)c([N+](=O)[O-])c1 + O,nitration of the aromatic ring with nitric acid,-104.0,-97.8
COC1CN1CC#N + ClCl -> COC1C(Cl)N1CC#N + Cl,chlorination of a saturated carbon,-116.2,-114.9